## Geometry and vibrations of CC(=O)c1cc2ccncc2c(NC(=O)Sc2nnon2)n1, C12H8N6O3S (computed, isolated molecules, Å, at the energy minimum)

30
CC(=O)c1cc2ccncc2c(NC(=O)Sc2nnon2)n1 C12H8N6O3S
C -4.0897 0.9726 0.8443
C -0.8401 -2.6122 2.0143
H 4.7847 -0.7616 -0.7800
C 0.5995 -2.5369 1.6013
C -1.9795 1.3128 -0.6192
H -0.4548 1.8909 -1.7415
H -1.4837 -2.6712 1.1379
S -2.5151 0.2208 0.7001
N -4.3239 2.2053 1.4340
H 3.0327 -2.0532 0.6313
O -6.1656 1.2681 0.8432
N 0.0258 -0.5890 0.2302
C 0.3465 0.3759 -0.5879
C 3.9913 -0.0971 -1.0905
N -5.5587 2.3920 1.4312
C 1.0055 -1.4362 0.6572
O 1.4373 -3.3188 1.9967
C 2.3102 -1.3405 0.2621
N -5.1988 0.3970 0.4877
H 5.2418 1.1311 -2.3111
C 1.6808 0.5963 -1.0637
H -1.1190 -1.7028 2.5465
N -0.6630 1.2223 -1.0187
O -2.7221 2.1079 -1.1366
H -0.9784 -3.4789 2.6521
H 1.3496 2.3782 -2.2777
C 2.0692 1.6470 -1.9275
C 4.2439 0.9514 -1.9362
C 2.6758 -0.3001 -0.6234
N 3.2979 1.8289 -2.3563

Frequencies (harmonic, cm-1): 13, 36, 45, 52, 67, 72, 92, 106, 154, 171, 181, 189, 208, 283, 300, 310, 324, 343, 398, 406, 458, 478, 511, 522, 536, 544, 563, 568, 636, 641, 657, 667, 671, 679, 708, 719, 744, 803, 837, 840, 874, 916, 932, 944, 969, 999, 1002, 1037, 1046, 1055, 1066, 1087, 1147, 1170, 1214, 1228, 1260, 1272, 1299, 1360, 1381, 1401, 1424, 1445, 1446, 1464, 1471, 1476, 1510, 1522, 1550, 1608, 1629, 1670, 1750, 1760, 3052, 3124, 3152, 3171, 3191, 3208, 3216, 3625
Zero-point energy: 530 kJ/mol
Entropy at 298.15 K (vibrations below 60 cm^-1 counted as 60): 592.6 J/(mol K)
Rotational constants (GHz): 0.471, 0.152, 0.118